## Bond strengths, calculated (gas phase, 298.15 K, machine-learned potential, ±0.02 eV)

### C=C(C=CC1CCC1)C1CCC1

| bond | radicals formed | bond dissociation enthalpy (eV) |
| --- | --- | --- |
| C-C | C=[C]C1CCC1 + [CH]=CC1CCC1 | 4.911 |
| C-C | [CH]=CC(=C)C1CCC1 + [CH]1CCC1 | 4.447 |
| C-C | C=[C]C=CC1CCC1 + [CH]1CCC1 | 4.063 |
| C-H | [CH]=C(C=CC1CCC1)C1CCC1 + [H] (hydrogen atom) | 4.871 |
| C-H | C=C([C]=CC1CCC1)C1CCC1 + [H] (hydrogen atom) | 4.478 |
| C-H | C=C(C=[C]C1CCC1)C1CCC1 + [H] (hydrogen atom) | 4.666 |
| C-H | C=C(C=C[C]1CCC1)C1CCC1 + [H] (hydrogen atom) | 3.495 |
| C-H | C=C(C=CC1[CH]CC1)C1CCC1 + [H] (hydrogen atom) | 4.362 |
| C-H | C=C(C=CC1C[CH]C1)C1CCC1 + [H] (hydrogen atom) | 4.349 |
| C-H | C=C(C=CC1CCC1)[C]1CCC1 + [H] (hydrogen atom) | 3.775 |
| C-H | C=C(C=CC1CCC1)C1[CH]CC1 + [H] (hydrogen atom) | 4.380 |
| C-H | C=C(C=CC1CCC1)C1C[CH]C1 + [H] (hydrogen atom) | 4.356 |

### NS(=O)(=O)C1CC1

| bond | radicals formed | bond dissociation enthalpy (eV) |
| --- | --- | --- |
| N-S | [NH2] (amino radical) + O=[S](=O)C1CC1 | 3.394 |
| C-S | N[S](=O)=O + [CH]1CC1 | 3.667 |
| N-H | [NH]S(=O)(=O)C1CC1 + [H] (hydrogen atom) | 4.589 |
| C-H | NS(=O)(=O)[C]1CC1 + [H] (hydrogen atom) | 4.740 |
| C-H | NS(=O)(=O)C1[CH]C1 + [H] (hydrogen atom) | 4.746 |

### C#CCNC(=O)C(N)OC

| bond | radicals formed | bond dissociation enthalpy (eV) |
| --- | --- | --- |
| C-C | [C]#C + [CH2]NC(=O)C(N)OC | 5.008 |
| C-N | C#C[CH2] + COC(N)C([NH])=O | 3.694 |
| C-N | C#CC[NH] + COC(N)[C]=O | 4.289 |
| C-C | C#CCN[C]=O + CO[CH]N | 3.639 |
| C-N | C#CCNC(=O)[CH]OC + [NH2] (amino radical) | 3.499 |
| C-O | C#CCNC(=O)[CH]N + C[O] (methoxy radical) | 3.257 |
| C-O | C#CCNC(=O)C(N)[O] + [CH3] (methyl radical) | 3.587 |
| C-H | [C]#CCNC(=O)C(N)OC + [H] (hydrogen atom) | 5.785 |
| C-H | C#C[CH]NC(=O)C(N)OC + [H] (hydrogen atom) | 3.546 |
| N-H | C#CC[N]C(=O)C(N)OC + [H] (hydrogen atom) | 4.833 |
| C-H | C#CCNC(=O)[C](N)OC + [H] (hydrogen atom) | 3.670 |
| N-H | C#CCNC(=O)C([NH])OC + [H] (hydrogen atom) | 4.356 |
| C-H | C#CCNC(=O)C(N)O[CH2] + [H] (hydrogen atom) | 4.231 |